Calculated conformers of CCO[C@@H]([C@H](NC(F)(F)F)[N+](=O)[O-])S(=O)(=O)C1(CO)CC1 (isolated molecules, atoms numbered as in the SMILES, hydrogens last, machine-learned potential, ±0.4 kJ/mol):

{"conformer": "1", "shape": "C1-C2-O3-C4 177°; C2-O3-C4-C5 137°; O3-C4-C5-N6 45°; C4-C5-N6-C7 165°; C5-N6-C7-F8 57°; hydrogen bond O19-H···O15 2.07 Å", "delta_e_kj_per_mol": 0.00}
{"conformer": "2", "shape": "C1-C2-O3-C4 78°; C2-O3-C4-C5 115°; O3-C4-C5-N6 45°; C4-C5-N6-C7 165°; C5-N6-C7-F8 56°", "delta_e_kj_per_mol": 17.78}
{"conformer": "3", "shape": "C1-C2-O3-C4 -153°; C2-O3-C4-C5 -57°; O3-C4-C5-N6 -167°; C4-C5-N6-C7 164°; C5-N6-C7-F8 -177°; hydrogen bond N6-H···O15 2.00 Å", "delta_e_kj_per_mol": 29.80}
{"conformer": "4", "shape": "C1-C2-O3-C4 -72°; C2-O3-C4-C5 130°; O3-C4-C5-N6 -61°; C4-C5-N6-C7 158°; C5-N6-C7-F8 58°", "delta_e_kj_per_mol": 31.30}
{"conformer": "5", "shape": "C1-C2-O3-C4 73°; C2-O3-C4-C5 118°; O3-C4-C5-N6 -64°; C4-C5-N6-C7 159°; C5-N6-C7-F8 180°; hydrogen bond O19-H···O16 2.05 Å", "delta_e_kj_per_mol": 34.44}